Calculated conformers of O=C(c1ccccc1)N1CC[C@H](C(F)F)[C@H](CCO)[C@H]1NO (isolated molecules, atoms numbered as in the SMILES, hydrogens last, machine-learned potential, ±0.4 kJ/mol):

conformer	shape	energy above the lowest (kJ/mol)
1	O1-C2-C3-C4 122°; O1-C2-N9-C10 -1°; C11-C12-C13-F14 70°; C12-C16-C17-C18 161°; C16-C17-C18-O19 167°	0.0
2	O1-C2-C3-C4 -52°; O1-C2-N9-C10 2°; C11-C12-C13-F14 178°; C12-C16-C17-C18 98°; C16-C17-C18-O19 64°	3.6
3	O1-C2-C3-C4 39°; O1-C2-N9-C10 -145°; C11-C12-C13-F14 -176°; C12-C16-C17-C18 140°; C16-C17-C18-O19 59°	4.5
4	O1-C2-C3-C4 128°; O1-C2-N9-C10 156°; C11-C12-C13-F14 32°; C12-C16-C17-C18 -178°; C16-C17-C18-O19 -53°	7.2
5	O1-C2-C3-C4 110°; O1-C2-N9-C10 -3°; C11-C12-C13-F14 55°; C12-C16-C17-C18 56°; C16-C17-C18-O19 54°	11.4